# Bonds broken and formed, calculated (isolated molecules, 298.15 K, bond dissociation enthalpies in kJ/mol, ±2 kJ/mol)

C#CCC(=O)N(C)CS(C)(=O)=O + F → CS(=O)(=O)CF + C#CCC(=O)NC
Broken: C-N in C#CCC(=O)N(C)CS(C)(=O)=O 392.3, F-H in F 570.3
Formed: C-F in CS(=O)(=O)CF 456.6, N-H in C#CCC(=O)NC 458.3
ΔH = 962.6 - 914.9 = 47.7 kJ/mol

C#CCC(=O)N(C)C[N+](=O)[O-] + S → C#CS + CC(=O)N(C)C[N+](=O)[O-]
Broken: C-C in C#CCC(=O)N(C)C[N+](=O)[O-] 502.1, S-H in S 380.5
Formed: C-S in C#CS 449.8, C-H in CC(=O)N(C)C[N+](=O)[O-] 414.1
ΔH = 882.6 - 863.9 = 18.7 kJ/mol